Geometry (computed, gas phase, Å, at the energy minimum):

**NC(=O)C/C=C\c1ccc(N)cc1, C10H12N2O**

25
C10H12N2O
H -0.57 -3.59 0.37
H 3.05 -2.63 -1.02
C -0.91 2.66 -0.76
N -1.24 3.76 -1.55
N 2.28 -2.50 -0.39
H -1.57 3.54 1.08
C 0.26 -1.96 1.47
H 0.55 -2.62 2.29
C -1.11 2.68 0.62
C 0.23 -0.65 1.74
H 0.59 -0.37 -1.01
C 1.06 -2.94 -0.77
H -1.97 4.34 -1.17
O 0.87 -3.53 -1.82
H -0.89 1.64 2.47
H 2.39 -1.92 0.43
C -0.09 -2.63 0.18
H -1.40 3.55 -2.52
H -0.80 -2.03 -0.39
C -0.14 0.46 0.84
C -0.29 1.54 -1.33
H 0.45 -0.35 2.75
H -0.10 1.52 -2.39
C 0.08 0.46 -0.54
C -0.73 1.60 1.40

Rotational constants (GHz): 1.607, 0.415, 0.354

**CSc1nnnc(C)c1N, C5H8N4S**

18
C5H8N4S
H 0.19 -2.75 1.92
C -0.15 -0.25 0.61
H 0.01 2.84 -2.37
S -1.38 1.76 -0.74
H -1.02 1.59 -3.11
C -0.98 2.39 -2.38
C 0.91 -1.14 0.70
H -1.23 -0.92 2.19
H 1.94 -2.67 1.74
N 1.81 -0.41 -1.30
C -0.12 0.57 -0.53
H -1.74 3.14 -2.59
N 1.86 -1.20 -0.24
C 1.04 -2.07 1.86
N -1.11 -0.13 1.58
H -1.99 0.29 1.29
N 0.84 0.47 -1.44
H 1.10 -1.52 2.80

Rotational constants (GHz): 2.210, 0.891, 0.641

**CNC(C)(C)n1ccc([C@H](C)[C@@H]2NCC[C@@H](Cl)O2)n1, C13H23ClN4O**

42
C13H23ClN4O
H -0.18 4.62 -2.10
C 0.44 -2.01 0.50
C -2.12 1.23 -1.37
H -1.71 -3.82 0.42
H -0.44 3.83 0.78
C -0.82 3.75 -1.96
C -0.76 -2.06 -0.43
H 1.24 -1.43 0.04
C 0.07 2.56 -1.66
H -2.78 2.06 -1.57
Cl 2.29 0.07 2.02
H 1.64 3.15 -2.99
C 1.69 -2.41 3.00
C -1.12 -0.66 -0.85
C 1.01 -1.11 2.61
H -1.39 3.58 -2.87
H 2.89 -2.69 1.23
H 1.53 2.03 -0.40
C -1.96 -2.79 0.16
H -0.41 -2.61 -1.31
H -0.53 2.06 0.95
H 0.22 -3.87 1.23
H 0.85 2.95 1.58
H 0.43 2.09 -3.73
H 2.42 -4.20 2.02
O 0.02 -1.27 1.68
N 0.88 2.80 -0.48
H 2.55 -2.21 3.64
H 1.62 1.42 -2.62
H 0.57 -0.60 3.47
H -3.35 -0.50 -0.81
C -2.38 -0.06 -0.98
C 2.07 -3.20 1.75
H -2.77 -2.83 -0.56
C 0.14 2.91 0.77
H 0.96 -2.98 3.58
N -0.15 0.21 -1.15
H -2.31 -2.28 1.06
N 0.95 -3.31 0.82
N -0.78 1.35 -1.47
C 1.01 2.29 -2.83
H -1.51 3.96 -1.15

Rotational constants (GHz): 0.547, 0.253, 0.200

**NC[C@H]1COC(=O)[C@@H]1OC(F)(F)F, C6H8F3NO3**

21
C6H8F3NO3
H 0.36 -3.14 -0.03
H -1.42 -1.09 1.67
H -0.08 -1.26 -1.81
H -1.56 0.41 -0.98
O -0.32 2.73 1.69
O 0.68 1.58 -0.74
C -0.62 1.64 1.30
F 2.68 1.78 0.23
C 0.10 0.77 0.28
F 2.37 0.20 -1.19
H 0.87 0.21 0.81
C -0.99 -0.14 -0.23
H 1.38 -1.89 -0.15
C 2.01 1.46 -0.88
N 0.42 -2.14 0.07
F 2.40 2.25 -1.86
H -2.87 -0.47 0.84
C -0.51 -1.46 -0.83
H -1.37 -2.10 -0.98
C -1.82 -0.30 1.04
O -1.71 0.96 1.74

Rotational constants (GHz): 1.077, 0.675, 0.476

**N#CCNS(=O)(=O)c1cccc(CO)c1, C9H10N2O3S**

25
C9H10N2O3S
C -0.25 0.06 0.98
C -1.76 -1.67 0.29
H 2.75 1.65 -2.19
H 2.06 2.05 0.20
N 1.49 2.19 -0.62
C -2.34 -0.81 -0.64
O -0.69 3.04 -1.40
C -0.01 -2.19 2.04
C -1.84 0.48 -0.80
H 1.03 1.50 -2.52
N 1.97 -1.19 -1.08
H -0.36 -3.21 1.86
C 1.80 1.34 -1.76
C -0.80 0.90 0.02
H -3.15 -1.15 -1.27
H -0.23 -1.94 3.08
O -0.01 3.19 1.00
H 1.63 -2.17 0.98
C -0.71 -1.24 1.10
O 1.40 -2.10 1.92
H -2.12 -2.68 0.38
S -0.08 2.49 -0.23
C 1.88 -0.09 -1.41
H 0.57 0.40 1.60
H -2.24 1.15 -1.55

Rotational constants (GHz): 0.807, 0.458, 0.394

**OB(O)c1ccc2c(c1)CCN2, C8H10BNO2**

22
C8H10BNO2
H -1.92 -0.46 -2.33
H 0.10 1.78 -1.06
H -2.05 -2.70 0.76
H 3.04 3.49 -0.31
B 2.46 1.72 0.36
C -2.87 -1.25 -0.54
C -2.11 -0.15 -1.30
C 1.43 -0.54 1.03
O 2.32 2.86 -0.38
C 1.33 0.66 0.30
O 3.55 1.47 1.16
C 0.19 0.87 -0.49
H 0.52 -2.42 1.57
H -3.45 -0.80 0.27
N -1.79 -2.09 -0.01
C -0.69 -1.26 0.21
C -0.81 -0.08 -0.53
C 0.43 -1.51 1.00
H -2.65 0.79 -1.32
H 4.22 2.15 1.15
H 2.30 -0.70 1.64
H -3.53 -1.82 -1.18

Rotational constants (GHz): 2.427, 0.538, 0.444